Computed conformers of C=C(Oc1nccc2conc12)C(=O)n1cnc(NC(C)=O)n1 (gas phase, atoms numbered as in the SMILES, hydrogens last, ±0.004 eV)

conformer,shape,relative energy (eV)
1,C1-C2-O3-C4 139°; C2-O3-C4-N5 -8°; C1-C2-C13-O14 -31°; C2-C13-N15-C16 171°; N17-C18-N19-C20 174°,0.000
2,C1-C2-O3-C4 138°; C2-O3-C4-N5 -11°; C1-C2-C13-O14 -28°; C2-C13-N15-C16 171°; N17-C18-N19-C20 0°,0.079
3,C1-C2-O3-C4 130°; C2-O3-C4-N5 -7°; C1-C2-C13-O14 144°; C2-C13-N15-C16 177°; N17-C18-N19-C20 6°,0.123
4,C1-C2-O3-C4 -127°; C2-O3-C4-N5 5°; C1-C2-C13-O14 29°; C2-C13-N15-C16 18°; N17-C18-N19-C20 180°,0.158